Distorted molecules, calculated positions (Å), relaxed positions (Å), forces (eV/Å, ±0.009) and work on the way back, half of force times distance (eV). Atoms in the order of the SMILES, hydrogens last

O=CN(CB(O)O)Cc1ccccc1

Positions:
O1 -1.07 -2.98 -1.83
C2 -0.24 -2.75 -0.96
N3 -0.30 -1.85 0.07
C4 -1.62 -1.32 0.42
B5 -2.16 -0.17 -0.66
O6 -2.27 -0.46 -1.94
O7 -2.63 1.04 -0.28
C8 0.95 -1.35 0.91
C9 1.10 0.21 0.60
C10 1.19 0.95 1.74
C11 1.61 2.26 1.56
C12 1.53 2.82 0.27
C13 1.28 1.97 -0.88
C14 1.05 0.61 -0.54
H15 0.84 -3.00 -1.24
H16 -2.47 -2.10 0.57
H17 -1.49 -0.83 1.41
H18 -2.12 -1.33 -2.20
H19 -2.99 1.48 -0.75
H20 0.70 -1.64 1.78
H21 1.66 -1.85 0.33
H22 1.50 0.49 2.80
H23 1.82 2.95 2.40
H24 1.65 4.06 0.27
H25 1.12 2.64 -1.90
H26 0.79 0.16 -1.55

Relaxed positions:
O1 -1.11 -2.95 -1.77
C2 -0.18 -2.63 -1.03
N3 -0.29 -1.81 0.02
C4 -1.61 -1.27 0.40
B5 -2.20 -0.21 -0.63
O6 -2.28 -0.47 -1.96
O7 -2.67 0.96 -0.13
C8 0.87 -1.35 0.75
C9 1.10 0.14 0.58
C10 1.38 0.93 1.69
C11 1.61 2.30 1.54
C12 1.56 2.87 0.28
C13 1.27 2.08 -0.83
C14 1.05 0.72 -0.68
H15 0.84 -3.00 -1.19
H16 -2.30 -2.11 0.48
H17 -1.50 -0.83 1.39
H18 -1.99 -1.37 -2.15
H19 -3.05 1.51 -0.82
H20 0.75 -1.58 1.81
H21 1.73 -1.91 0.38
H22 1.41 0.48 2.68
H23 1.82 2.90 2.41
H24 1.73 3.93 0.16
H25 1.22 2.53 -1.82
H26 0.81 0.12 -1.55

Forces:
O1 -0.77 -0.24 1.07
C2 2.77 1.89 -1.25
N3 -0.21 -0.97 0.23
C4 -1.22 1.41 0.34
B5 -0.16 -1.00 1.43
O6 -0.62 2.14 -1.10
O7 13.15 -15.65 17.97
C8 -2.27 3.02 -9.74
C9 -1.03 -8.50 10.13
C10 3.58 1.32 3.91
C11 -1.12 1.05 -0.13
C12 0.27 2.32 -0.81
C13 -0.24 4.80 1.12
C14 -0.59 4.93 -13.92
H15 -0.98 -0.24 0.99
H16 1.61 0.81 -0.43
H17 -0.23 -0.21 -0.36
H18 0.75 -2.51 -0.43
H19 -12.76 15.63 -17.14
H20 -0.87 -1.77 6.89
H21 1.82 -0.97 0.19
H22 -1.41 0.68 -2.44
H23 -0.08 -0.59 -0.33
H24 -0.16 -3.65 -0.61
H25 0.45 -2.77 2.50
H26 0.34 -0.93 1.93

Work:
O1 0.04
C2 0.24
N3 -0.03
C4 0.03
B5 0.04
O6 0.00
O7 1.71
C8 0.87
C9 0.20
C10 0.23
C11 0.02
C12 0.06
C13 0.29
C14 1.25
H15 0.02
H16 0.15
H17 0.00
H18 0.09
H19 1.22
H20 0.03
H21 0.10
H22 0.21
H23 0.01
H24 0.26
H25 0.27
H26 0.02

Sum of the work: 7.35 eV. Energy above the relaxed shape: 6.81 eV

NC(=O)COC(=O)/C=C/Oc1ccccc1

Positions:
N1 3.33 -0.16 -3.29
C2 2.82 0.64 -4.25
O3 3.48 1.17 -5.12
C4 1.31 0.84 -4.19
O5 0.85 1.37 -2.95
C6 0.58 0.49 -1.97
O7 0.78 -0.70 -2.07
C8 0.02 1.16 -0.80
C9 -0.27 0.43 0.28
O10 -0.74 0.99 1.41
C11 -1.27 0.15 2.37
C12 -1.06 0.52 3.69
C13 -1.60 -0.27 4.70
C14 -2.34 -1.41 4.39
C15 -2.54 -1.76 3.06
C16 -2.01 -0.98 2.04
H17 2.72 -0.70 -2.70
H18 4.32 -0.37 -3.33
H19 1.05 1.58 -4.94
H20 0.80 -0.11 -4.40
H21 -0.14 2.23 -0.83
H22 -0.10 -0.64 0.29
H23 -0.43 1.49 3.93
H24 -1.45 0.01 5.73
H25 -2.75 -2.02 5.18
H26 -3.12 -2.64 2.81
H27 -2.19 -1.23 1.00

Relaxed positions:
N1 3.33 -0.16 -3.29
C2 2.82 0.64 -4.25
O3 3.48 1.17 -5.12
C4 1.31 0.84 -4.19
O5 0.85 1.37 -2.95
C6 0.58 0.49 -1.97
O7 0.78 -0.70 -2.07
C8 0.02 1.16 -0.80
C9 -0.27 0.43 0.28
O10 -0.74 0.99 1.41
C11 -1.27 0.15 2.37
C12 -1.06 0.52 3.69
C13 -1.60 -0.27 4.70
C14 -2.34 -1.41 4.39
C15 -2.54 -1.76 3.06
C16 -2.01 -0.98 2.04
H17 2.72 -0.70 -2.70
H18 4.32 -0.37 -3.33
H19 1.05 1.58 -4.94
H20 0.80 -0.11 -4.40
H21 -0.14 2.23 -0.83
H22 -0.10 -0.64 0.29
H23 -0.49 1.40 3.91
H24 -1.45 0.01 5.73
H25 -2.75 -2.02 5.18
H26 -3.12 -2.64 2.81
H27 -2.19 -1.23 1.00

Forces:
N1 0.02 -0.01 0.01
C2 0.00 0.00 -0.01
O3 -0.01 0.00 0.01
C4 0.00 0.00 -0.01
O5 0.00 0.01 0.00
C6 0.00 0.02 0.02
O7 0.00 -0.01 0.00
C8 0.00 0.00 0.00
C9 0.00 0.01 0.00
O10 -0.01 -0.01 -0.01
C11 0.09 0.11 -0.05
C12 1.37 2.12 0.60
C13 0.07 0.10 0.05
C14 0.00 -0.01 -0.01
C15 -0.02 -0.02 -0.06
C16 -0.01 0.00 0.09
H17 0.00 0.00 0.00
H18 -0.01 0.01 0.00
H19 0.00 -0.01 0.00
H20 0.01 0.01 0.00
H21 0.01 -0.01 0.00
H22 0.00 -0.01 0.00
H23 -1.50 -2.31 -0.59
H24 0.00 0.00 0.00
H25 0.01 0.01 0.00
H26 0.01 0.01 0.01
H27 0.00 0.00 -0.02

Work:
N1 0.00
C2 0.00
O3 0.00
C4 0.00
O5 0.00
C6 0.00
O7 0.00
C8 0.00
C9 0.00
O10 0.00
C11 0.00
C12 0.00
C13 0.00
C14 0.00
C15 0.00
C16 0.00
H17 0.00
H18 0.00
H19 0.00
H20 0.00
H21 0.00
H22 0.00
H23 0.15
H24 0.00
H25 0.00
H26 0.00
H27 0.00

Sum of the work: 0.15 eV. Energy above the relaxed shape: 0.17 eV

O=C(O)CC1=C[C@H]1CCl

Positions:
O1 1.44 -0.37 1.44
C2 1.83 0.58 0.43
O3 2.99 1.26 0.47
C4 1.03 0.95 -0.79
C5 -0.25 0.21 -0.87
C6 -1.09 -0.52 -1.53
C7 -1.53 -0.11 -0.15
C8 -1.52 -1.09 0.98
Cl9 -3.05 -2.05 0.98
H10 3.44 0.98 1.28
H11 0.84 2.03 -0.74
H12 1.64 0.78 -1.67
H13 -1.37 -1.05 -2.42
H14 -2.29 0.67 -0.06
H15 -1.47 -0.61 1.95
H16 -0.71 -1.80 0.88

Relaxed positions:
O1 1.50 -0.21 1.27
C2 1.83 0.58 0.43
O3 2.99 1.26 0.47
C4 1.03 0.95 -0.79
C5 -0.25 0.21 -0.87
C6 -1.09 -0.52 -1.53
C7 -1.53 -0.11 -0.15
C8 -1.52 -1.09 0.98
Cl9 -3.05 -2.05 0.98
H10 3.44 0.98 1.28
H11 0.84 2.03 -0.74
H12 1.64 0.78 -1.67
H13 -1.37 -1.05 -2.42
H14 -2.29 0.67 -0.06
H15 -1.47 -0.61 1.95
H16 -0.71 -1.80 0.88

Forces:
O1 2.61 6.00 -6.27
C2 -1.44 -4.56 5.25
O3 -1.14 -0.95 0.36
C4 -0.12 -0.39 0.44
C5 -0.08 -0.01 0.02
C6 0.01 0.01 -0.02
C7 0.01 0.01 0.02
C8 0.03 -0.04 0.01
Cl9 -0.03 0.00 -0.02
H10 0.07 -0.05 0.13
H11 0.03 0.01 0.07
H12 0.06 -0.04 0.03
H13 0.00 -0.01 -0.01
H14 0.00 0.00 -0.01
H15 0.02 -0.01 -0.01
H16 -0.01 0.02 0.01

Work:
O1 1.09
C2 0.00
O3 0.00
C4 0.00
C5 0.00
C6 0.00
C7 0.00
C8 0.00
Cl9 0.00
H10 0.00
H11 0.00
H12 0.00
H13 0.00
H14 0.00
H15 0.00
H16 0.00

Sum of the work: 1.09 eV. Energy above the relaxed shape: 1.43 eV

CCC(=O)CCC(=O)CC

Positions:
C1 -2.34 2.93 -0.21
C2 -1.84 1.79 -1.11
C3 -1.35 0.55 -0.29
O4 -1.30 0.61 0.90
C5 -0.99 -0.62 -1.15
C6 -0.17 -1.61 -0.26
C7 1.16 -0.97 0.04
O8 1.59 -0.03 -0.49
C9 1.88 -1.66 1.23
C10 3.30 -1.12 1.45
H11 -1.53 3.28 0.39
H12 -2.65 3.79 -0.88
H13 -3.21 2.64 0.33
H14 -1.00 2.08 -1.75
H15 -2.58 1.44 -1.79
H16 -0.49 -0.34 -2.03
H17 -1.93 -1.11 -1.48
H18 -0.73 -1.89 0.64
H19 -0.01 -2.53 -0.90
H20 1.92 -2.73 1.04
H21 1.25 -1.54 2.06
H22 3.29 -0.06 1.62
H23 3.76 -1.60 2.26
H24 3.91 -1.29 0.56

Relaxed positions:
C1 -2.33 2.94 -0.26
C2 -1.83 1.79 -1.12
C3 -1.37 0.60 -0.33
O4 -1.29 0.61 0.88
C5 -1.01 -0.64 -1.12
C6 -0.18 -1.61 -0.30
C7 1.16 -1.00 0.07
O8 1.61 -0.05 -0.53
C9 1.90 -1.67 1.20
C10 3.30 -1.12 1.41
H11 -1.54 3.27 0.42
H12 -2.63 3.78 -0.88
H13 -3.18 2.63 0.35
H14 -0.99 2.10 -1.74
H15 -2.60 1.46 -1.83
H16 -0.48 -0.34 -2.03
H17 -1.95 -1.11 -1.44
H18 -0.70 -1.90 0.61
H19 0.01 -2.52 -0.87
H20 1.90 -2.74 1.02
H21 1.28 -1.52 2.09
H22 3.27 -0.05 1.61
H23 3.78 -1.62 2.26
H24 3.91 -1.28 0.53

Forces:
C1 0.48 1.03 -2.72
C2 0.78 -0.43 1.09
C3 -0.94 2.40 -2.46
O4 0.29 -0.63 1.48
C5 -0.96 -2.22 2.17
C6 -1.00 -0.34 -2.34
C7 -0.51 -3.56 3.33
O8 1.11 2.77 -1.92
C9 1.20 0.46 -1.84
C10 -1.06 0.19 -1.61
H11 0.07 0.07 0.65
H12 0.33 -0.99 0.82
H13 -0.58 -0.31 0.84
H14 -0.08 0.15 0.26
H15 -0.75 -0.25 -0.50
H16 0.86 0.56 -0.98
H17 0.48 0.34 0.31
H18 0.46 0.17 -0.41
H19 0.08 0.80 0.99
H20 -0.08 -0.21 -0.11
H21 -0.82 0.29 1.29
H22 -0.09 0.51 0.15
H23 0.80 -0.79 1.42
H24 -0.06 -0.03 0.08

Work:
C1 0.08
C2 0.00
C3 0.12
O4 -0.01
C5 0.06
C6 0.05
C7 0.10
O8 0.02
C9 0.04
C10 0.03
H11 0.01
H12 0.01
H13 0.00
H14 0.00
H15 0.02
H16 0.00
H17 0.00
H18 0.01
H19 0.02
H20 0.00
H21 0.01
H22 0.00
H23 0.02
H24 0.00

Sum of the work: 0.59 eV. Energy above the relaxed shape: 0.59 eV

C[S@](=O)[C@H]1CC[C@H](C2CC2)C1=O

Positions:
C1 -1.00 3.39 1.35
S2 -0.97 1.67 2.11
O3 -0.39 1.84 3.43
C4 0.32 1.02 0.95
C5 0.81 -0.24 1.56
C6 -0.14 -1.34 1.02
C7 -0.41 -0.87 -0.42
C8 0.66 -1.39 -1.44
C9 0.36 -1.31 -2.88
C10 0.37 -2.63 -2.20
C11 -0.29 0.67 -0.36
O12 -0.77 1.39 -1.16
H13 -1.22 3.28 0.28
H14 -0.06 3.80 1.53
H15 -1.83 3.89 1.81
H16 1.08 1.84 0.87
H17 1.89 -0.46 1.22
H18 0.84 -0.26 2.64
H19 0.29 -2.32 1.04
H20 -1.06 -1.37 1.61
H21 -1.39 -1.14 -0.81
H22 1.69 -1.17 -1.11
H23 1.16 -1.04 -3.53
H24 -0.62 -0.90 -3.14
H25 -0.53 -3.12 -2.01
H26 1.27 -3.31 -2.35

Relaxed positions:
C1 -1.02 3.35 1.35
S2 -1.00 1.71 2.08
O3 -0.39 1.83 3.42
C4 0.32 1.04 0.97
C5 0.83 -0.27 1.56
C6 -0.13 -1.33 1.00
C7 -0.40 -0.87 -0.43
C8 0.65 -1.36 -1.41
C9 0.36 -1.29 -2.88
C10 0.39 -2.63 -2.18
C11 -0.34 0.65 -0.35
O12 -0.76 1.42 -1.18
H13 -1.21 3.26 0.28
H14 -0.05 3.81 1.54
H15 -1.81 3.91 1.85
H16 1.06 1.83 0.85
H17 1.85 -0.44 1.21
H18 0.86 -0.23 2.65
H19 0.30 -2.33 1.04
H20 -1.05 -1.33 1.58
H21 -1.39 -1.17 -0.80
H22 1.67 -1.18 -1.11
H23 1.18 -1.05 -3.54
H24 -0.60 -0.90 -3.17
H25 -0.55 -3.12 -2.01
H26 1.23 -3.28 -2.36

Forces:
C1 -1.35 -2.19 -0.69
S2 -1.00 1.27 -1.99
O3 0.79 -0.08 1.17
C4 1.11 1.77 0.99
C5 1.72 -1.81 -0.58
C6 -0.24 1.09 -0.45
C7 1.27 -0.18 -0.58
C8 -0.29 0.99 2.17
C9 -0.57 0.51 -0.54
C10 3.19 -0.98 -0.17
C11 -0.40 -3.17 1.63
O12 -0.79 2.25 -2.08
H13 0.26 -0.03 0.26
H14 1.20 0.73 0.35
H15 -0.19 0.43 0.48
H16 -0.44 -0.53 0.06
H17 -1.43 0.30 0.35
H18 -0.01 0.35 0.40
H19 0.35 -0.59 0.05
H20 0.15 0.09 -0.14
H21 -0.25 0.01 -0.07
H22 -0.65 -0.36 -0.38
H23 0.17 -0.02 -0.36
H24 0.24 -0.02 -0.07
H25 -1.30 -0.71 0.20
H26 -1.52 0.88 -0.02

Work:
C1 0.06
S2 0.07
O3 -0.01
C4 0.03
C5 0.04
C6 0.01
C7 0.01
C8 0.05
C9 0.01
C10 0.03
C11 0.05
O12 0.05
H13 0.00
H14 0.01
H15 0.01
H16 0.01
H17 0.03
H18 0.01
H19 0.00
H20 0.00
H21 0.00
H22 0.01
H23 0.00
H24 0.00
H25 0.01
H26 0.04

Sum of the work: 0.55 eV. Energy above the relaxed shape: 0.56 eV